Bond lengths and angles (calculated, gas phase, atoms numbered as in the SMILES, hydrogens last)

CS[C@H](C)c1cc2nonc2cc1[C@H](C)Oc1nnco1:

bond,length (Å)
C1-S2,1.800
S2-C3,1.814
C3-C4,1.528
C3-C5,1.519
C5:C6,1.364
C6:C7,1.420
C7:N8,1.317
N8:O9,1.367
O9:N10,1.364
N10:C11,1.316
C11:C12,1.421
C12:C13,1.364
C13-C14,1.508
C14-C15,1.511
C14-O16,1.464
O16-C17,1.315
C17:N18,1.290
N18:N19,1.409
N19:C20,1.281
C20:O21,1.365
C13:C5,1.461
O21:C17,1.346
C11:C7,1.418

angle,value (degrees)
C1-S2-C3,99.4
S2-C3-C4,107.8
S2-C3-C5,113.5
C4-C3-C5,110.4
C3-C5-C6,119.0
C3-C5-C13,120.0
C6-C5-C13,120.8
C5-C6-C7,118.1
C6-C7-N8,130.2
C6-C7-C11,120.9
N8-C7-C11,108.9
C7-N8-O9,104.6
N8-O9-N10,112.9
O9-N10-C11,104.5

CS[C@H](C)c1cc2nonc2cc1[C@@H](C)Oc1nnco1:

bond,length (Å)
C1-S2,1.799
S2-C3,1.831
C3-C4,1.522
C3-C5,1.510
C5:C6,1.365
C6:C7,1.422
C7:N8,1.316
N8:O9,1.368
O9:N10,1.365
N10:C11,1.315
C11:C12,1.422
C12:C13,1.362
C13-C14,1.509
C14-C15,1.511
C14-O16,1.466
O16-C17,1.315
C17:N18,1.290
N18:N19,1.409
N19:C20,1.281
C20:O21,1.364
C13:C5,1.465
O21:C17,1.346
C11:C7,1.418

angle,value (degrees)
C1-S2-C3,101.5
S2-C3-C4,111.9
S2-C3-C5,109.8
C4-C3-C5,115.0
C3-C5-C6,119.7
C3-C5-C13,119.6
C6-C5-C13,120.7
C5-C6-C7,118.2
C6-C7-N8,130.2
C6-C7-C11,120.9
N8-C7-C11,109.0
C7-N8-O9,104.5
N8-O9-N10,112.8
O9-N10-C11,104.6

CS[C@H](C)c1cncc(B(O)O)c1:

bond,length (Å)
C1-S2,1.799
S2-C3,1.820
C3-C4,1.525
C3-C5,1.504
C5:C6,1.392
C6:N7,1.337
N7:C8,1.332
C8:C9,1.401
C9-B10,1.559
B10-O11,1.366
B10-O12,1.366
C9:C13,1.393
C13:C5,1.392

angle,value (degrees)
C1-S2-C3,99.8
S2-C3-C4,107.3
S2-C3-C5,111.9
C4-C3-C5,112.5
C3-C5-C6,120.5
C3-C5-C13,122.2
C6-C5-C13,117.2
C5-C6-N7,124.6
C6-N7-C8,116.8
N7-C8-C9,124.3
C8-C9-B10,121.3
C8-C9-C13,117.2
B10-C9-C13,121.6
C9-B10-O11,118.0

CS[C@H]([C@H]1CN[C@@H](C(=O)O)OC1)[C@H](F)c1nc[nH]n1:

bond,length (Å)
C1-S2,1.802
S2-C3,1.819
C3-C4,1.534
C4-C5,1.526
C5-N6,1.459
N6-C7,1.436
C7-C8,1.547
C8=O9,1.198
C8-O10,1.341
C7-O11,1.406
O11-C12,1.435
C3-C13,1.526
C13-F14,1.398
C13-C15,1.493
C15:N16,1.363
N16:C17,1.316
C17:N18,1.343
N18:N19,1.347
C12-C4,1.524
N19:C15,1.322

angle,value (degrees)
C1-S2-C3,101.0
S2-C3-C4,107.7
S2-C3-C13,108.4
C4-C3-C13,117.2
C3-C4-C5,110.2
C3-C4-C12,112.8
C5-C4-C12,107.3
C4-C5-N6,108.4
C5-N6-C7,112.0
N6-C7-C8,113.9
N6-C7-O11,112.0
C8-C7-O11,110.3
C7-C8-O9,123.2
C7-C8-O10,114.3

CS[C@H](/C=N/O)[Si@](C)(CC#N)c1nnc[nH]1:

bond,length (Å)
C1-S2,1.803
S2-C3,1.833
C3-C4,1.489
C4=N5,1.275
N5-O6,1.399
C3-Si7,1.881
Si7-C8,1.855
Si7-C9,1.898
C9-C10,1.450
C10#N11,1.159
Si7-C12,1.870
C12:N13,1.321
N13:N14,1.379
N14:C15,1.307
C15:N16,1.356
N16:C12,1.368

angle,value (degrees)
C1-S2-C3,101.0
S2-C3-C4,108.6
S2-C3-Si7,109.4
C4-C3-Si7,114.9
C3-C4-N5,118.6
C4-N5-O6,111.0
C3-Si7-C8,115.2
C3-Si7-C9,110.2
C3-Si7-C12,104.4
C8-Si7-C9,109.7
C8-Si7-C12,108.8
C9-Si7-C12,108.3
Si7-C9-C10,109.1
C9-C10-N11,173.6

CS[C@H](/C=N/O)[Si@@](C)(CC#N)c1nnc[nH]1:

bond,length (Å)
C1-S2,1.805
S2-C3,1.826
C3-C4,1.489
C4=N5,1.276
N5-O6,1.404
C3-Si7,1.888
Si7-C8,1.855
Si7-C9,1.890
C9-C10,1.452
C10#N11,1.158
Si7-C12,1.858
C12:N13,1.320
N13:N14,1.378
N14:C15,1.309
C15:N16,1.355
N16:C12,1.365

angle,value (degrees)
C1-S2-C3,100.3
S2-C3-C4,110.0
S2-C3-Si7,108.8
C4-C3-Si7,117.3
C3-C4-N5,120.3
C4-N5-O6,110.7
C3-Si7-C8,110.9
C3-Si7-C9,106.4
C3-Si7-C12,111.1
C8-Si7-C9,110.5
C8-Si7-C12,112.9
C9-Si7-C12,104.7
Si7-C9-C10,109.8
C9-C10-N11,175.0